# Calculated isomers of C7H12O2Si (gas phase, 298.15 K, machine-learned potential, ±0.5 kcal/mol)

isomer,enthalpy above the lowest of these (kcal/mol)
OC[C@H](C[SiH3])c1ccco1,0.0
C=C(C)CC(=O)/C=C(\O)[SiH3],0.5
O=C(O)C/C=C\[C@H]1C[C@@H]1[SiH3],1.2
C=CCCC(=O)/C=C(\O)[SiH3],3.7
O=C(C[SiH3])C(=O)CC1CC1,7.7
C#CCCC(=O)C[C@H](O)[SiH3],29.4